## Enthalpies of homolysis, computed (isolated molecules, 298.15 K, some bonds left out, ±0.5 kcal/mol)

### CCOC(=O)CF

bond: radicals formed | enthalpy of homolysis (kcal/mol)
C-C: methyl radical, [CH3] + [CH2]OC(=O)CF | 90.8
C-O: ethyl radical, [CH2]C + [O]C(=O)CF | 91.5
C-O: CC[O] + O=[C]CF | 99.8
C-C: CCO[C]=O + [CH2]F | 90.6
C-F: [CH2]C(=O)OCC + fluorine atom, [F] | 104.3
C-H: [CH2]COC(=O)CF + hydrogen atom, [H] | 102.9
C-H: C[CH]OC(=O)CF + hydrogen atom, [H] | 98.2
C-H: CCOC(=O)[CH]F + hydrogen atom, [H] | 93.4

### CCOC(=O)CN

C-C: methyl radical, [CH3] + [CH2]OC(=O)CN | 90.4
C-O: CC[O] + NC[C]=O | 99.7
C-C: CCO[C]=O + [CH2]N | 86.4
C-N: [CH2]C(=O)OCC + amino radical, [NH2] | 82.5
C-H: [CH2]COC(=O)CN + hydrogen atom, [H] | 102.9
C-H: C[CH]OC(=O)CN + hydrogen atom, [H] | 97.9
C-H: CCOC(=O)[CH]N + hydrogen atom, [H] | 81.0
N-H: CCOC(=O)C[NH] + hydrogen atom, [H] | 100.5

### CCOC(=O)CN(C)C

C-C: methyl radical, [CH3] + [CH2]OC(=O)CN(C)C | 90.3
C-O: CC[O] + CN(C)C[C]=O | 98.0
C-C: CCO[C]=O + [CH2]N(C)C | 83.4
C-N: [CH2]C(=O)OCC + C[N]C | 74.2
C-N: CCOC(=O)C[N]C + methyl radical, [CH3] | 80.0
C-H: [CH2]COC(=O)CN(C)C + hydrogen atom, [H] | 102.9
C-H: C[CH]OC(=O)CN(C)C + hydrogen atom, [H] | 97.8
C-H: CCOC(=O)[CH]N(C)C + hydrogen atom, [H] | 81.4
C-H: [CH2]N(C)CC(=O)OCC + hydrogen atom, [H] | 92.7

### CCOC(=O)COC(C)=O

C-C: methyl radical, [CH3] + [CH2]OC(=O)COC(C)=O | 90.9
C-O: ethyl radical, [CH2]C + CC(=O)OCC([O])=O | 91.7
C-O: CC[O] + CC(=O)OC[C]=O | 100.6
C-C: CCO[C]=O + [CH2]OC(C)=O | 90.7
C-O: [CH2]C(=O)OCC + CC([O])=O | 83.0
C-O: CCOC(=O)C[O] + acetyl radical, C[C]=O | 101.8
C-C: CCOC(=O)CO[C]=O + methyl radical, [CH3] | 96.1
C-H: [CH2]COC(=O)COC(C)=O + hydrogen atom, [H] | 102.9
C-H: C[CH]OC(=O)COC(C)=O + hydrogen atom, [H] | 98.3
C-H: CCOC(=O)[CH]OC(C)=O + hydrogen atom, [H] | 93.2
C-H: [CH2]C(=O)OCC(=O)OCC + hydrogen atom, [H] | 98.8

### CCOC(=O)CSC

C-C: methyl radical, [CH3] + [CH2]OC(=O)CSC | 90.5
C-O: ethyl radical, [CH2]C + CSCC([O])=O | 87.0
C-O: CC[O] + CSC[C]=O | 99.7
C-C: CCO[C]=O + [CH2]SC | 84.6
C-S: [CH2]C(=O)OCC + C[S] | 68.4
C-S: CCOC(=O)C[S] + methyl radical, [CH3] | 75.2
C-H: [CH2]COC(=O)CSC + hydrogen atom, [H] | 102.9
C-H: C[CH]OC(=O)CSC + hydrogen atom, [H] | 98.0
C-H: CCOC(=O)[CH]SC + hydrogen atom, [H] | 86.3
C-H: [CH2]SCC(=O)OCC + hydrogen atom, [H] | 94.6

### CN(C)CC(=O)OCC#N

C-N: methyl radical, [CH3] + C[N]CC(=O)OCC#N | 80.4
C-N: C[N]C + [CH2]C(=O)OCC#N | 74.3
C-C: [CH2]N(C)C + N#CCO[C]=O | 85.9
C-O: CN(C)C[C]=O + N#CC[O] | 98.1
C-C: [CH2]OC(=O)CN(C)C + [C]#N | 114.3
C-H: [CH2]N(C)CC(=O)OCC#N + hydrogen atom, [H] | 93.5
C-H: CN(C)[CH]C(=O)OCC#N + hydrogen atom, [H] | 79.7
C-H: CN(C)CC(=O)O[CH]C#N + hydrogen atom, [H] | 90.4

### CN(C)CC(=O)OCC1CC1

C-N: methyl radical, [CH3] + C[N]CC(=O)OCC1CC1 | 80.0
C-N: C[N]C + [CH2]C(=O)OCC1CC1 | 74.4
C-C: [CH2]N(C)C + O=[C]OCC1CC1 | 83.3
C-O: CN(C)C[C]=O + [O]CC1CC1 | 97.7
C-C: [CH2]OC(=O)CN(C)C + [CH]1CC1 | 98.9
C-H: [CH2]N(C)CC(=O)OCC1CC1 + hydrogen atom, [H] | 92.7
C-H: CN(C)[CH]C(=O)OCC1CC1 + hydrogen atom, [H] | 81.6
C-H: CN(C)CC(=O)O[CH]C1CC1 + hydrogen atom, [H] | 96.9
C-H: CN(C)CC(=O)OC[C]1CC1 + hydrogen atom, [H] | 107.4
C-H: CN(C)CC(=O)OCC1[CH]C1 + hydrogen atom, [H] | 109.1

### CN(C)CC(=O)OCCN

C-N: methyl radical, [CH3] + C[N]CC(=O)OCCN | 80.0
C-N: C[N]C + [CH2]C(=O)OCCN | 74.3
C-C: [CH2]N(C)C + NCCO[C]=O | 83.4
C-O: CN(C)C[C]=O + NCC[O] | 97.7
C-C: [CH2]OC(=O)CN(C)C + [CH2]N | 82.9
C-N: [CH2]COC(=O)CN(C)C + amino radical, [NH2] | 87.1
C-H: [CH2]N(C)CC(=O)OCCN + hydrogen atom, [H] | 92.8
C-H: CN(C)[CH]C(=O)OCCN + hydrogen atom, [H] | 81.2
C-H: CN(C)CC(=O)O[CH]CN + hydrogen atom, [H] | 98.3
C-H: CN(C)CC(=O)OC[CH]N + hydrogen atom, [H] | 90.2
N-H: CN(C)CC(=O)OCC[NH] + hydrogen atom, [H] | 101.2